## Vibrations (computed, gas phase, harmonic)

### C#Cc1nc(SC)oc1[C@@H](C)C#N, C9H8N2OS

Frequencies (harmonic, cm-1): 32, 54, 83, 97, 111, 130, 160, 177, 209, 226, 239, 298, 358, 362, 437, 443, 495, 554, 598, 620, 633, 684, 708, 721, 738, 767, 868, 966, 990, 1008, 1013, 1071, 1112, 1119, 1212, 1258, 1319, 1338, 1361, 1364, 1418, 1467, 1482, 1502, 1509, 1545, 1664, 2181, 2295, 3058, 3066, 3074, 3147, 3150, 3168, 3172, 3463
Zero-point energy: 396.5 kJ/mol
Entropy at 298.15 K (vibrations below 60 cm^-1 counted as 60): 489.1 J/(mol K)
Rotational constants (GHz): 0.946, 0.489, 0.367

### C#Cc1nc(SCCCO)c2nnsc2c1C, C11H11N3OS2

Frequencies (harmonic, cm-1): 30, 44, 51, 70, 89, 108, 123, 145, 149, 171, 203, 232, 246, 281, 312, 327, 375, 396, 415, 424, 436, 454, 509, 537, 568, 607, 642, 662, 665, 674, 676, 694, 780, 781, 790, 848, 889, 916, 926, 1024, 1055, 1060, 1078, 1104, 1107, 1156, 1202, 1217, 1229, 1300, 1325, 1337, 1348, 1379, 1391, 1393, 1420, 1422, 1437, 1451, 1482, 1492, 1495, 1518, 1573, 1582, 2167, 3019, 3033, 3034, 3076, 3092, 3093, 3107, 3140, 3152, 3459, 3842
Zero-point energy: 538.5 kJ/mol
Entropy at 298.15 K (vibrations below 60 cm^-1 counted as 60): 558.6 J/(mol K)
Rotational constants (GHz): 0.562, 0.256, 0.186

### C#Cc1nc([N+](=O)[O-])nn1C(F)F, C5H2F2N4O2

Frequencies (harmonic, cm-1): 28, 38, 92, 105, 137, 150, 235, 264, 334, 396, 418, 498, 510, 573, 631, 652, 671, 692, 698, 739, 791, 846, 856, 1030, 1154, 1158, 1212, 1280, 1338, 1389, 1394, 1414, 1451, 1505, 1542, 1623, 2197, 3166, 3457
Zero-point energy: 219.3 kJ/mol
Entropy at 298.15 K (vibrations below 60 cm^-1 counted as 60): 441.7 J/(mol K)
Rotational constants (GHz): 1.569, 0.521, 0.420

### C#Cc1nc2c([C@@](NC)(c3ccccc3)C(C)C)cccc2o1, C20H20N2O

Frequencies (harmonic, cm-1): 24, 58, 73, 77, 93, 101, 104, 140, 162, 179, 197, 204, 213, 250, 256, 265, 280, 295, 306, 320, 361, 369, 404, 431, 434, 445, 466, 490, 524, 560, 575, 590, 627, 636, 642, 651, 664, 688, 696, 723, 728, 770, 772, 788, 809, 853, 877, 892, 901, 920, 941, 950, 970, 974, 981, 989, 1007, 1010, 1015, 1019, 1049, 1059, 1077, 1104, 1127, 1146, 1159, 1163, 1171, 1173, 1190, 1204, 1214, 1230, 1260, 1266, 1288, 1301, 1319, 1354, 1361, 1370, 1385, 1401, 1419, 1447, 1456, 1478, 1494, 1498, 1500, 1506, 1511, 1521, 1525, 1528, 1538, 1577, 1626, 1631, 1650, 1659, 2189, 2991, 3034, 3036, 3071, 3081, 3103, 3108, 3116, 3122, 3129, 3177, 3186, 3192, 3198, 3206, 3213, 3217, 3225, 3461, 3518
Zero-point energy: 928.6 kJ/mol
Entropy at 298.15 K (vibrations below 60 cm^-1 counted as 60): 608.6 J/(mol K)
Rotational constants (GHz): 0.526, 0.180, 0.161

### C#Cc1nc2c([nH]1)OCN2[C@@H](C(=O)c1cccnc1)[N+](=O)[O-], C13H9N5O4

Frequencies (harmonic, cm-1): 20, 26, 38, 56, 67, 104, 118, 124, 135, 151, 172, 184, 231, 272, 290, 310, 350, 388, 408, 417, 435, 473, 495, 510, 530, 574, 589, 593, 625, 637, 685, 692, 697, 710, 714, 721, 773, 777, 821, 845, 866, 894, 930, 952, 987, 997, 1014, 1018, 1037, 1044, 1066, 1115, 1131, 1154, 1202, 1208, 1217, 1260, 1275, 1311, 1345, 1360, 1372, 1378, 1399, 1399, 1435, 1453, 1498, 1518, 1520, 1568, 1616, 1633, 1637, 1681, 1750, 2171, 3077, 3129, 3179, 3180, 3183, 3204, 3217, 3461, 3672
Zero-point energy: 571.0 kJ/mol
Entropy at 298.15 K (vibrations below 60 cm^-1 counted as 60): 584.1 J/(mol K)
Rotational constants (GHz): 0.526, 0.174, 0.154

### C#Cc1nc2c(o1)[C@@H](S[C@@H](Br)c1ncccc1O)CCCC2, C16H15BrN2O2S

Frequencies (harmonic, cm-1): 17, 44, 58, 67, 78, 94, 112, 119, 130, 146, 176, 188, 204, 234, 277, 295, 309, 315, 336, 361, 395, 422, 441, 470, 478, 498, 552, 556, 559, 568, 584, 612, 636, 648, 663, 686, 712, 723, 728, 736, 754, 784, 817, 821, 827, 861, 910, 920, 940, 947, 973, 990, 1006, 1074, 1075, 1094, 1122, 1128, 1139, 1146, 1166, 1179, 1186, 1209, 1236, 1253, 1279, 1285, 1288, 1300, 1306, 1312, 1321, 1371, 1378, 1389, 1398, 1408, 1433, 1480, 1482, 1489, 1495, 1499, 1506, 1560, 1626, 1644, 1663, 2187, 3022, 3024, 3029, 3037, 3053, 3078, 3080, 3087, 3093, 3151, 3184, 3202, 3216, 3460, 3613
Zero-point energy: 742.9 kJ/mol
Entropy at 298.15 K (vibrations below 60 cm^-1 counted as 60): 609.0 J/(mol K)
Rotational constants (GHz): 0.295, 0.220, 0.168